# Tautomeric equilibria, calculated (gas phase, 298.15 K, ±0.014 eV)

tautomer A: tautomer B | ΔH (A to B) (eV) | ΔG (A to B) (eV) | B at equilibrium (%)
ClCc1cc[nH]n1: ClCc1ccn[nH]1 | 0.048 | 0.047 | 14
ClCc1ccn[nH]1: ClCc1cc[nH]n1 | -0.048 | -0.047 | 86
Clc1cc[nH]n1: Clc1ccn[nH]1 | 0.060 | 0.058 | 10
FC(F)c1ccn[nH]1: FC(F)c1cc[nH]n1 | -0.088 | -0.085 | 97